**Bond lengths and angles (computed, gas phase, atoms numbered as in the SMILES, hydrogens last)**

CS[C@@H]1CCC[C@@H]2[C@H]1CC[C@@H](Br)[C@@H]2B(O)O:

| bond | length (Å) |
| --- | --- |
| C1-S2 | 1.800 |
| S2-C3 | 1.822 |
| C3-C4 | 1.529 |
| C4-C5 | 1.525 |
| C5-C6 | 1.525 |
| C6-C7 | 1.531 |
| C7-C8 | 1.535 |
| C8-C9 | 1.528 |
| C9-C10 | 1.526 |
| C10-C11 | 1.517 |
| C11-Br12 | 1.978 |
| C11-C13 | 1.523 |
| C13-B14 | 1.592 |
| B14-O15 | 1.361 |
| B14-O16 | 1.365 |
| C8-C3 | 1.535 |
| C13-C7 | 1.551 |
| C1-H17 | 1.087 |
| C1-H18 | 1.088 |
| C1-H19 | 1.088 |
| C3-H20 | 1.094 |
| C4-H21 | 1.093 |
| C4-H22 | 1.090 |
| C5-H23 | 1.093 |
| C5-H24 | 1.091 |
| C6-H25 | 1.094 |
| C6-H26 | 1.092 |
| C7-H27 | 1.092 |
| C8-H28 | 1.096 |
| C9-H29 | 1.092 |
| C9-H30 | 1.092 |
| C10-H31 | 1.093 |
| C10-H32 | 1.090 |
| C11-H33 | 1.089 |
| C13-H34 | 1.099 |
| O15-H35 | 0.961 |
| O16-H36 | 0.960 |

| angle | value (degrees) |
| --- | --- |
| C1-S2-C3 | 99.4 |
| S2-C3-C4 | 108.5 |
| S2-C3-C8 | 112.4 |
| C4-C3-C8 | 112.0 |
| C3-C4-C5 | 111.9 |
| C4-C5-C6 | 110.7 |
| C5-C6-C7 | 110.8 |
| C6-C7-C8 | 111.5 |
| C6-C7-C13 | 113.0 |
| C8-C7-C13 | 111.2 |
| C7-C8-C9 | 111.4 |
| C7-C8-C3 | 111.7 |
| C9-C8-C3 | 111.3 |
| C8-C9-C10 | 110.9 |

CS[C@@H]1CCC[C@@H]2C[C@H](Br)CN[C@@H]2C1:

| bond | length (Å) |
| --- | --- |
| C1-S2 | 1.800 |
| S2-C3 | 1.817 |
| C3-C4 | 1.527 |
| C4-C5 | 1.530 |
| C5-C6 | 1.530 |
| C6-C7 | 1.533 |
| C7-C8 | 1.532 |
| C8-C9 | 1.513 |
| C9-Br10 | 1.956 |
| C9-C11 | 1.519 |
| C11-N12 | 1.457 |
| N12-C13 | 1.469 |
| C13-C14 | 1.534 |
| C14-C3 | 1.528 |
| C13-C7 | 1.537 |
| C1-H15 | 1.088 |
| C1-H16 | 1.088 |
| C1-H17 | 1.087 |
| C3-H18 | 1.095 |
| C4-H19 | 1.095 |
| C4-H20 | 1.091 |
| C5-H21 | 1.091 |
| C5-H22 | 1.093 |
| C6-H23 | 1.094 |
| C6-H24 | 1.092 |
| C7-H25 | 1.097 |
| C8-H26 | 1.093 |
| C8-H27 | 1.091 |
| C9-H28 | 1.089 |
| C11-H29 | 1.092 |
| C11-H30 | 1.088 |
| N12-H31 | 1.013 |
| C13-H32 | 1.092 |
| C14-H33 | 1.093 |
| C14-H34 | 1.090 |

| angle | value (degrees) |
| --- | --- |
| C1-S2-C3 | 100.4 |
| S2-C3-C4 | 106.2 |
| S2-C3-C14 | 111.8 |
| C4-C3-C14 | 114.6 |
| C3-C4-C5 | 116.3 |
| C4-C5-C6 | 113.7 |
| C5-C6-C7 | 116.2 |
| C6-C7-C8 | 109.2 |
| C6-C7-C13 | 114.0 |
| C8-C7-C13 | 111.1 |
| C7-C8-C9 | 111.1 |
| C8-C9-Br10 | 110.2 |
| C8-C9-C11 | 110.4 |
| Br10-C9-C11 | 109.6 |

CS[C@@H]1CCC[C@@H]2C[C@@H](Nc3ccccc3)C[C@@H](C=O)[C@H]2C1:

| bond | length (Å) |
| --- | --- |
| C1-S2 | 1.800 |
| S2-C3 | 1.826 |
| C3-C4 | 1.528 |
| C4-C5 | 1.529 |
| C5-C6 | 1.532 |
| C6-C7 | 1.536 |
| C7-C8 | 1.530 |
| C8-C9 | 1.527 |
| C9-N10 | 1.455 |
| N10-C11 | 1.390 |
| C11:C12 | 1.398 |
| C12:C13 | 1.393 |
| C13:C14 | 1.387 |
| C14:C15 | 1.394 |
| C15:C16 | 1.384 |
| C9-C17 | 1.530 |
| C17-C18 | 1.530 |
| C18-C19 | 1.513 |
| C19=O20 | 1.209 |
| C18-C21 | 1.530 |
| C21-C22 | 1.534 |
| C22-C3 | 1.530 |
| C21-C7 | 1.532 |
| C16:C11 | 1.403 |
| C1-H23 | 1.088 |
| C1-H24 | 1.087 |
| C1-H25 | 1.088 |
| C3-H26 | 1.093 |
| C4-H27 | 1.095 |
| C4-H28 | 1.092 |
| C5-H29 | 1.091 |
| C5-H30 | 1.093 |
| C6-H31 | 1.093 |
| C6-H32 | 1.093 |
| C7-H33 | 1.093 |
| C8-H34 | 1.094 |
| C8-H35 | 1.094 |
| C9-H36 | 1.096 |
| N10-H37 | 1.007 |
| C12-H38 | 1.080 |
| C13-H39 | 1.081 |
| C14-H40 | 1.080 |
| C15-H41 | 1.081 |
| C16-H42 | 1.083 |
| C17-H43 | 1.092 |
| C17-H44 | 1.092 |
| C18-H45 | 1.099 |
| C19-H46 | 1.106 |
| C21-H47 | 1.096 |
| C22-H48 | 1.091 |
| C22-H49 | 1.091 |

| angle | value (degrees) |
| --- | --- |
| C1-S2-C3 | 99.6 |
| S2-C3-C4 | 112.4 |
| S2-C3-C22 | 108.5 |
| C4-C3-C22 | 114.5 |
| C3-C4-C5 | 116.6 |
| C4-C5-C6 | 113.1 |
| C5-C6-C7 | 116.4 |
| C6-C7-C8 | 111.3 |
| C6-C7-C21 | 113.6 |
| C8-C7-C21 | 108.5 |
| C7-C8-C9 | 113.1 |
| C8-C9-N10 | 109.4 |
| C8-C9-C17 | 110.6 |
| N10-C9-C17 | 109.4 |